Reaction enthalpies from bond strengths, computed (gas phase, 298.15 K, bond dissociation enthalpies in kJ/mol, ±2 kJ/mol):

C=CCC(O)(C#N)C[Si](C)(C)C + Cl -> C=CCC(O)(Cl)C#N + C[Si](C)(C)C; broken C-C in C=CCC(O)(C#N)C[Si](C)(C)C 324, Cl-H in Cl 431; formed C-Cl in C=CCC(O)(Cl)C#N 294, C-H in C[Si](C)(C)C 424; ΔH 755 - 718 = 37 kJ/mol